Distorted molecules: computed positions (Å) and forces (meV/Å, ±9); atoms in the order of the SMILES, hydrogens last

# Cc1ccc([C@@H](CC=O)C[N+](=O)[O-])cc1

Energy above the relaxed shape: 5004 meV

{"atoms": ["C", "C", "C", "C", "C", "C", "C", "C", "O", "C", "N", "O", "O", "C", "C", "H", "H", "H", "H", "H", "H", "H", "H", "H", "H", "H", "H", "H"],
 "positions": [[1.163, -4.105, 0.912], [0.703, -2.574, 0.642], [-0.695, -2.404, 0.597], [-1.178, -1.147, 0.518], [-0.349, -0.158, 0.247], [-0.872, 1.32, -0.004], [0.078, 2.318, 0.623], [-0.773, 3.653, 0.682], [-1.933, 3.827, 0.37], [-1.008, 1.539, -1.582], [0.301, 1.432, -2.245], [0.512, 0.497, -3.006], [0.99, 2.309, -2.121], [1.1, -0.401, -0.006], [1.535, -1.67, 0.194], [0.299, -4.833, 0.964], [1.895, -4.158, 1.435], [1.599, -4.49, -0.117], [-1.515, -3.077, 0.995], [-2.174, -0.965, 0.616], [-1.93, 1.34, 0.306], [0.972, 2.497, 0.319], [-0.017, 2.108, 1.699], [-0.265, 4.509, 1.219], [-1.616, 0.958, -2.019], [-1.43, 2.541, -1.836], [1.713, 0.291, -0.191], [2.608, -1.858, 0.197]],
 "forces": [[-8580.0, 1234.0, -10222.0], [-3567.0, -7562.0, 725.0], [-343.0, -1552.0, 2376.0], [309.0, -536.0, -586.0], [4210.0, 4679.0, -2248.0], [969.0, -2754.0, -2318.0], [-9366.0, 981.0, 3021.0], [753.0, 940.0, 724.0], [794.0, -739.0, -155.0], [2993.0, 4584.0, 3953.0], [-5487.0, -5572.0, -2126.0], [-267.0, -1095.0, -5.0], [6339.0, 7389.0, 1601.0], [-7878.0, -3872.0, 2147.0], [3392.0, 2136.0, -54.0], [1036.0, 1139.0, 987.0], [8227.0, -977.0, 7297.0], [-682.0, 940.0, 1520.0], [1788.0, -182.0, -752.0], [-2690.0, 480.0, 313.0], [697.0, 562.0, 484.0], [5524.0, 618.0, -2087.0], [904.0, -145.0, -17.0], [-26.0, -582.0, -480.0], [-4198.0, -5106.0, -2746.0], [881.0, -365.0, 566.0], [4435.0, 5492.0, -1632.0], [-167.0, -131.0, -287.0]]}

# OCC/C=C/[C@@H]1C[C@@H]1Oc1ccccc1

Energy above the relaxed shape: 4547 meV

{"atoms": ["O", "C", "C", "C", "C", "C", "C", "C", "O", "C", "C", "C", "C", "C", "C", "H", "H", "H", "H", "H", "H", "H", "H", "H", "H", "H", "H", "H", "H", "H", "H"],
 "positions": [[1.823, -1.717, 0.284], [2.083, -1.691, 1.683], [0.511, -1.98, 2.228], [-0.249, -0.628, 2.272], [-1.162, -0.46, 1.32], [-1.86, 0.773, 1.216], [-3.348, 0.835, 0.535], [-2.076, 1.425, -0.212], [-1.771, 0.676, -1.298], [-0.343, 0.741, -1.599], [0.586, 1.418, -0.94], [1.806, 1.43, -1.41], [2.183, 0.687, -2.557], [1.311, -0.115, -3.2], [-0.11, -0.045, -2.811], [1.506, -0.918, 0.006], [2.476, -2.758, 1.762], [2.372, -1.018, 2.218], [0.681, -2.342, 3.374], [-0.058, -2.655, 1.551], [0.055, 0.141, 2.859], [-1.457, -1.162, 0.49], [-1.739, 1.612, 2.022], [-3.562, -0.176, 0.326], [-4.05, 1.445, 1.105], [-2.027, 2.429, -0.308], [0.225, 2.019, -0.141], [2.522, 2.043, -0.89], [3.153, 0.559, -2.947], [1.418, -0.672, -4.159], [-0.86, -0.655, -3.369]],
 "forces": [[2657.0, -1498.0, 626.0], [-8127.0, -12654.0, -5933.0], [1763.0, 1606.0, 3213.0], [354.0, -4817.0, -2668.0], [-585.0, -209.0, -810.0], [-2280.0, 4679.0, -779.0], [3628.0, 1243.0, 1161.0], [-3172.0, -4184.0, 3416.0], [2992.0, 157.0, -706.0], [-5176.0, -4404.0, -4817.0], [-2653.0, 1227.0, 1928.0], [4743.0, -107.0, -1862.0], [575.0, 122.0, 1081.0], [-5534.0, -594.0, -1275.0], [2692.0, 555.0, 1508.0], [-1334.0, 3294.0, -1175.0], [510.0, 1922.0, 763.0], [4284.0, 8125.0, 5018.0], [-817.0, 303.0, -2626.0], [886.0, 125.0, 790.0], [656.0, 2023.0, 1931.0], [714.0, 191.0, 1317.0], [31.0, -1872.0, -1406.0], [-748.0, -664.0, -729.0], [188.0, -151.0, -577.0], [261.0, 3123.0, -232.0], [325.0, 366.0, 787.0], [405.0, -20.0, -146.0], [1418.0, 746.0, 217.0], [856.0, 458.0, 1069.0], [487.0, 908.0, 918.0]]}

# Cc1ccc([C@@H]2C=CCC[C@@H]2C(F)F)cc1

Energy above the relaxed shape: 6785 meV

{"atoms": ["C", "C", "C", "C", "C", "C", "C", "C", "C", "C", "C", "C", "F", "F", "C", "C", "H", "H", "H", "H", "H", "H", "H", "H", "H", "H", "H", "H", "H", "H", "H", "H"],
 "positions": [[-4.357, 0.061, -1.232], [-3.003, -0.214, -0.922], [-2.207, -0.58, -1.926], [-0.698, -1.068, -1.606], [-0.286, -0.655, -0.338], [1.14, -0.941, 0.143], [1.339, -1.553, 1.499], [1.842, -0.787, 2.402], [2.312, 0.539, 2.375], [1.959, 1.234, 1.069], [2.129, 0.209, -0.13], [2.081, 0.861, -1.379], [2.172, 0.132, -2.437], [2.932, 1.889, -1.521], [-1.187, -0.122, 0.624], [-2.334, 0.258, 0.225], [-4.261, 0.372, -2.439], [-4.918, 0.84, -0.788], [-5.07, -0.604, -1.149], [-2.357, -0.823, -2.981], [-0.185, -1.435, -2.349], [1.535, -1.777, -0.595], [0.817, -2.577, 1.587], [2.019, -1.313, 3.494], [2.036, 1.15, 3.112], [3.634, 0.447, 2.382], [1.016, 1.653, 1.124], [2.572, 2.193, 1.011], [3.026, -0.078, -0.05], [1.06, 1.314, -1.509], [-0.892, 0.192, 1.626], [-3.15, 0.61, 1.196]],
 "forces": [[438.0, 4472.0, -5127.0], [1493.0, 1647.0, 319.0], [6428.0, -3851.0, -1162.0], [-7073.0, 5254.0, 4848.0], [1419.0, -1926.0, 187.0], [1311.0, -2243.0, -3652.0], [-2963.0, -1449.0, -2880.0], [826.0, -3448.0, 7016.0], [5478.0, 9.0, -4530.0], [2757.0, 704.0, -805.0], [-5376.0, 2253.0, 3814.0], [-5069.0, 4135.0, -1240.0], [1277.0, -2809.0, -2491.0], [1291.0, 372.0, 367.0], [5195.0, 57.0, 808.0], [-9091.0, 739.0, 3353.0], [-1083.0, -802.0, 3017.0], [497.0, 1713.0, 898.0], [-2855.0, -4637.0, 110.0], [-1135.0, 318.0, 501.0], [2986.0, -1909.0, -3512.0], [-802.0, 1332.0, 1144.0], [1388.0, 1701.0, 410.0], [-550.0, 1220.0, -2554.0], [-892.0, 1890.0, 3350.0], [-3626.0, 416.0, 288.0], [-2447.0, 274.0, -68.0], [-226.0, -1437.0, -425.0], [7019.0, -3018.0, 1048.0], [554.0, 94.0, 440.0], [463.0, -472.0, -397.0], [2371.0, -596.0, -3074.0]]}

# C=C(/C=C\c1ccc(Cl)cc1)CCO

Energy above the relaxed shape: 1957 meV

{"atoms": ["C", "C", "C", "C", "C", "C", "C", "C", "Cl", "C", "C", "C", "C", "O", "H", "H", "H", "H", "H", "H", "H", "H", "H", "H", "H", "H", "H"],
 "positions": [[-1.554, -1.06, 0.873], [-1.556, -1.006, -0.452], [-1.549, 0.216, -1.225], [-0.862, 1.315, -0.966], [0.161, 1.559, 0.09], [1.288, 0.8, 0.114], [2.273, 0.883, 1.07], [2.13, 1.959, 2.071], [3.267, 2.121, 3.159], [0.985, 2.85, 1.982], [0.076, 2.559, 1.038], [-1.319, -2.346, -1.299], [0.114, -2.454, -1.758], [0.891, -2.656, -0.607], [-1.546, -2.038, 1.458], [-1.619, -0.104, 1.374], [-2.306, 0.263, -2.038], [-1.028, 2.239, -1.624], [1.441, 0.028, -0.638], [3.106, 0.276, 1.112], [0.943, 3.531, 2.668], [-0.852, 3.301, 0.923], [-1.596, -3.143, -0.719], [-2.013, -2.226, -2.161], [0.162, -3.28, -2.384], [0.342, -1.584, -2.245], [0.721, -2.001, 0.076]],
 "forces": [[-286.0, -776.0, 1193.0], [1302.0, -2957.0, -1217.0], [-1488.0, 74.0, -646.0], [500.0, 3036.0, -591.0], [-642.0, -153.0, -427.0], [1407.0, -2161.0, -620.0], [-2023.0, 3970.0, 2214.0], [-3944.0, -1621.0, -5152.0], [3289.0, 720.0, 3459.0], [3723.0, -5749.0, -2215.0], [-4436.0, 2893.0, -1592.0], [-1342.0, 4165.0, -1093.0], [-1910.0, -154.0, 3061.0], [1313.0, -684.0, 56.0], [53.0, 1567.0, -900.0], [-67.0, -210.0, 554.0], [784.0, -88.0, 387.0], [41.0, -1462.0, 902.0], [-210.0, 116.0, -43.0], [1500.0, -1162.0, -49.0], [-674.0, 4154.0, 3599.0], [1946.0, -1722.0, 436.0], [-643.0, -2087.0, 1313.0], [419.0, -445.0, 299.0], [708.0, -1557.0, -1063.0], [1018.0, 2165.0, -1499.0], [-337.0, 130.0, -364.0]]}